Calculated electron affinities of radicals (gas phase, 298.15 K, machine-learned potential, ±0.5 kcal/mol):

radical: anion; electron affinity (kcal/mol)
CCCO[CH]C(N)=O: CCCO[CH-]C(N)=O; 25.6
CCCOCC([NH])=O: CCCOCC([NH-])=O; 67.8
CCCOCCC[O]: CCCOCCC[O-]; 43.9
CCCOCC[O]: CCCOCC[O-]; 46.2
CCCOC[NH]: CCCOC[NH-]; 30.0
[CH2]C(=O)OCOCCC: [CH2-]C(=O)OCOCCC; 46.5
CCCOC[S]: CCCOC[S-]; 50.9
CCCO[CH]S(C)(=O)=O: CCCO[CH-]S(C)(=O)=O; 40.9
[CH2]S(=O)(=O)COCCC: [CH2-]S(=O)(=O)COCCC; 53.6